# Calculated conformers (isolated molecules, atoms numbered as in the SMILES, hydrogens last, machine-learned potential, ±0.1 kcal/mol)

## F[C@@H]1C[C@@H]1/C=C\OC(F)(F)F

conformer  shape                                                 ΔE (kcal/mol)
1          C3-C4-C5-C6 140°; C5-C6-O7-C8 178°; C6-O7-C8-F9 60°   0.00
2          C3-C4-C5-C6 141°; C5-C6-O7-C8 -166°; C6-O7-C8-F9 61°  0.03

## F[C@@H]1C[C@H]1/C=C/OC(F)(F)F

conformer  shape                                                ΔE (kcal/mol)
1          C3-C4-C5-C6 -23°; C5-C6-O7-C8 172°; C6-O7-C8-F9 60°  0.00
2          C3-C4-C5-C6 -26°; C5-C6-O7-C8 0°; C6-O7-C8-F9 61°    1.25

## F[C@@H]1C[C@H]1/C=C\OC(F)(F)F

conformer  shape                                                  ΔE (kcal/mol)
1          C3-C4-C5-C6 39°; C5-C6-O7-C8 -172°; C6-O7-C8-F9 -60°   0.00
2          C3-C4-C5-C6 38°; C5-C6-O7-C8 164°; C6-O7-C8-F9 180°    0.06
3          C3-C4-C5-C6 -39°; C5-C6-O7-C8 178°; C6-O7-C8-F9 -179°  0.19
4          C3-C4-C5-C6 -157°; C5-C6-O7-C8 -25°; C6-O7-C8-F9 -39°  4.19

## C=C(OB(O)[C@@H]1CCCC[C@@]1(Br)P(C)C)C(C)(C)CS(C)(=O)=O

conformer  shape                                                                                                                                                    ΔE (kcal/mol)
1          C1-C2-O3-B4 -51°; C2-O3-B4-O5 -6°; O3-B4-O5-H26 5°; O3-B4-C6-C7 63°; C10-C11-P13-C14 57°; B4 on C6 equatorial; Br12 on C11 axial; P13 on C11 equatorial  0.00
2          C1-C2-O3-B4 84°; C2-O3-B4-O5 -1°; O3-B4-O5-H26 172°; O3-B4-C6-C7 32°; C10-C11-P13-C14 -60°; B4 on C6 axial; Br12 on C11 equatorial; P13 on C11 axial     1.95
3          C1-C2-O3-B4 -61°; C2-O3-B4-O5 -6°; O3-B4-O5-H26 1°; O3-B4-C6-C7 -144°; C10-C11-P13-C14 -166°                                                             4.01
4          C1-C2-O3-B4 -51°; C2-O3-B4-O5 5°; O3-B4-O5-H26 -180°; O3-B4-C6-C7 29°; C10-C11-P13-C14 -153°                                                             9.10

## C=C(OB(O)[C@@H]1CCCC[C@]1(Br)P(C)C)C(C)(C)CS(C)(=O)=O

conformer  shape                                                                                                                                                        ΔE (kcal/mol)
1          C1-C2-O3-B4 -2°; C2-O3-B4-O5 -9°; O3-B4-O5-H26 174°; O3-B4-C6-C7 14°; C10-C11-P13-C14 159°; B4 on C6 equatorial; Br12 on C11 equatorial; P13 on C11 axial    0.00
2          C1-C2-O3-B4 69°; C2-O3-B4-O5 5°; O3-B4-O5-H26 -180°; O3-B4-C6-C7 -125°; C10-C11-P13-C14 145°; B4 on C6 equatorial; Br12 on C11 equatorial; P13 on C11 axial  6.85
3          C1-C2-O3-B4 -64°; C2-O3-B4-O5 179°; O3-B4-O5-H26 -2°; O3-B4-C6-C7 -106°; C10-C11-P13-C14 -56°; B4 on C6 axial; Br12 on C11 axial; P13 on C11 equatorial      7.16
4          C1-C2-O3-B4 -27°; C2-O3-B4-O5 -3°; O3-B4-O5-H26 177°; O3-B4-C6-C7 18°; C10-C11-P13-C14 161°                                                                  8.59
5          C1-C2-O3-B4 -63°; C2-O3-B4-O5 -8°; O3-B4-O5-H26 178°; O3-B4-C6-C7 52°; C10-C11-P13-C14 -33°                                                                  11.64

## C[C@@H]1[C@@H](OC(N)=O)CC[C@@H]1[C@](C)(c1cnnc(Cl)c1)C(F)F

conformer  shape                                                                                               ΔE (kcal/mol)
1          C2-C3-O4-C5 -168°; C3-O4-C5-N6 -177°; O4-C5-N6-H28 -18°; C9-C10-C11-C12 -39°; C10-C11-C13-C14 -54°  0.00
2          C2-C3-O4-C5 -79°; C3-O4-C5-N6 174°; O4-C5-N6-H28 169°; C9-C10-C11-C12 -45°; C10-C11-C13-C14 -49°    0.18
3          C2-C3-O4-C5 -79°; C3-O4-C5-N6 174°; O4-C5-N6-H28 16°; C9-C10-C11-C12 -43°; C10-C11-C13-C14 129°     0.27
4          C2-C3-O4-C5 -78°; C3-O4-C5-N6 176°; O4-C5-N6-H28 16°; C9-C10-C11-C12 70°; C10-C11-C13-C14 -109°     1.21
5          C2-C3-O4-C5 56°; C3-O4-C5-N6 -178°; O4-C5-N6-H28 -171°; C9-C10-C11-C12 -45°; C10-C11-C13-C14 138°   1.44